**Geometry, computed (gas phase, Å, at the energy minimum)**

23
C11H11N
H -0.747 3.369 2.285
H -1.266 1.346 3.301
H 0.600 -3.285 -1.574
C 1.775 0.630 -1.628
H 2.576 1.064 -2.210
H -1.031 -0.952 0.481
C -0.246 -0.499 -0.108
H 0.079 3.452 0.637
C -1.000 0.705 2.465
C 1.286 -0.627 -1.958
C -1.266 -3.095 -0.690
C -0.331 2.849 1.433
C 1.254 1.324 -0.545
H -0.333 -0.080 2.822
N -2.086 -3.495 0.020
H 1.699 -1.168 -2.800
H 1.664 2.288 -0.281
C -0.227 -2.575 -1.576
C -0.356 1.511 1.373
C 0.224 0.777 0.224
H -0.629 -2.559 -2.590
C 0.272 -1.198 -1.192
H -1.910 0.218 2.113

Structure: C=C(C)c1cccc(CC#N)c1

28
C12H14O2
C -1.338 -0.002 -2.212
H 2.950 -2.162 1.885
H -3.254 -0.948 -2.575
H -0.434 3.509 0.717
H -1.669 2.485 -1.161
C 0.447 -0.054 -0.437
C -2.645 -0.625 -1.727
C -0.192 2.506 0.395
C -0.568 0.639 -1.087
H -3.241 0.089 -1.160
H -1.574 0.747 -2.968
O -3.456 -2.083 -0.052
H 1.371 -2.179 0.926
H -0.732 -0.773 -2.686
H 4.048 -0.179 2.410
O -1.456 -2.569 -0.930
C 1.143 0.501 0.642
H 3.744 1.220 1.366
H 1.348 2.266 1.859
H 0.704 -1.045 -0.785
C 2.170 -1.610 1.380
C -0.887 1.929 -0.658
C -2.418 -1.848 -0.880
C 0.819 1.801 1.039
C 2.194 -0.272 1.345
H -3.243 -2.897 0.422
H 2.890 1.056 2.892
C 3.281 0.498 2.040

Structure: C=C(C)c1cccc(CCC(=O)O)c1

27
C11H15N
C -2.226 -1.511 2.621
H 2.117 2.338 0.529
H 1.928 1.267 2.748
C 0.276 0.025 2.187
C -0.473 0.252 -0.083
H 2.024 -0.733 -3.338
H 2.685 1.211 -1.994
C 0.496 1.224 -0.329
C 0.651 1.827 -1.699
C -0.610 -0.350 1.173
H -1.958 -0.879 3.455
C 1.725 1.114 -2.516
H -0.294 1.768 -2.240
H 0.212 -0.454 3.154
C 1.358 1.587 0.705
C -2.103 -2.205 0.250
H 1.824 1.610 -3.481
C 1.248 0.988 1.955
H -2.768 -2.998 0.584
H -1.247 -2.652 -0.255
H -1.138 -0.027 -0.889
H -2.638 -1.609 -0.491
H 1.304 -0.779 -1.884
C -1.665 -1.361 1.414
H -2.985 -2.262 2.789
H 0.922 2.880 -1.605
N 1.335 -0.272 -2.760

Structure: C=C(C)c1cccc(CCN)c1

26
C11H14S
C 1.913 -1.571 -1.060
S 2.351 -2.359 0.513
C -0.612 1.104 -0.087
H -2.652 1.242 -0.756
H -1.537 4.180 1.177
H 1.279 2.416 1.687
H -2.517 -0.724 -2.225
C 0.642 -0.774 -0.998
C -1.722 0.697 -0.839
C -1.493 3.322 0.520
H -0.415 -2.024 -2.383
H 0.808 -4.117 -0.071
H 0.140 1.416 2.572
H 1.418 0.613 0.425
H -2.118 3.339 -0.361
H 2.765 -0.931 -1.291
H 1.849 -2.334 -1.835
H 1.020 -3.915 1.677
C 0.554 0.344 -0.168
C 0.234 2.330 1.986
C 0.893 -3.389 0.734
C -0.674 2.298 0.788
C -0.468 -1.151 -1.744
H -0.003 3.182 2.620
H -0.007 -2.779 0.781
C -1.649 -0.416 -1.660

Structure: C=C(C)c1cccc(CSC)c1

25
C11H13Cl
H 1.811 0.132 3.000
C -1.053 -0.228 -0.292
H 2.398 -0.253 1.386
H -0.833 -1.240 -3.517
H -0.510 -0.442 2.278
H -1.640 0.430 0.339
C -2.474 0.483 -2.224
Cl -1.893 2.088 -2.798
C -0.602 -1.163 -2.462
C -1.357 -0.323 -1.649
C 1.255 1.538 1.506
C 0.739 -1.794 -0.564
H 1.041 3.585 1.963
H -3.242 0.691 -1.486
H 1.552 -2.373 -0.144
H 1.025 -2.559 -2.547
H -2.918 -0.001 -3.088
C 1.259 2.590 2.324
C 0.444 -1.900 -1.918
C 0.351 -0.814 1.721
C 1.540 0.135 1.943
C -0.006 -0.956 0.267
H 1.488 2.481 3.376
H 0.605 -1.794 2.129
H 1.021 1.684 0.457

Structure: C=CCCc1cccc(CCl)c1

22
C10H11Cl
H -0.954 1.521 -0.627
C 0.240 -1.457 1.271
C -0.788 -3.373 0.205
H 0.598 -0.982 2.174
C 0.368 3.035 0.082
H -0.679 1.485 1.108
H -1.039 -3.219 -1.914
H 0.497 4.917 -0.859
C 0.051 3.933 -0.849
H 1.095 3.297 0.844
C -0.191 1.649 0.144
C 0.900 0.585 -0.037
C 0.343 -0.808 0.041
C -0.125 -1.456 -1.102
H 1.384 0.736 -1.003
H -0.667 3.704 -1.626
C -0.685 -2.725 -1.020
H -1.218 -4.360 0.285
C -0.321 -2.725 1.340
Cl -0.431 -3.517 2.877
H 1.665 0.721 0.730
H -0.046 -0.962 -2.062

Structure: C=CCCc1cccc(Cl)c1